A relaxed molecule: computed positions (Å); atoms in the order of the SMILES, hydrogens last

atom,x (Å),y (Å),z (Å)
O1,-1.960,1.738,-1.138
C2,-0.771,1.013,-1.317
C3,-0.090,0.639,-0.031
C4,1.113,-0.235,-0.088
Si5,0.669,-2.048,0.170
N6,-0.622,1.101,1.033
O7,0.078,0.707,2.182
H8,-2.026,1.928,-0.196
H9,-0.985,0.095,-1.874
H10,-0.061,1.594,-1.915
H11,1.825,0.056,0.684
H12,1.595,-0.135,-1.061
H13,1.896,-2.861,0.064
H14,-0.277,-2.464,-0.885
H15,0.047,-2.247,1.488
H16,-0.429,1.118,2.884

Bonds of each atom but hydrogen, with their lengths:
O1: C2 1.404, H8 0.963
C2: O1 1.404, C3 1.502, H9 1.095, H10 1.095
C3: C2 1.502, C4 1.488, N6 1.276
C4: C3 1.488, Si5 1.884, H11 1.090, H12 1.090
Si5: C4 1.884, H13 1.476, H14 1.477, H15 1.471
N6: C3 1.276, O7 1.402
O7: N6 1.402, H16 0.959

Double bond: C3=N6

SMILES: OC/C(C[SiH3])=N/O